# Electron affinities of radicals (calculated, gas phase, 298.15 K, ±0.5 kcal/mol)

radical	anion	electron affinity (kcal/mol)
COCCN(C)C(=O)[CH]C=O	COCCN(C)C(=O)[CH-]C=O	60.7